**Conformers, computed (isolated molecules, atoms numbered as in the SMILES, hydrogens last, ±0.1 kcal/mol)**

**CC(=O)[C@H](OC(F)(F)F)c1ccccc1**

conformer,shape,relative energy (kcal/mol)
1,C1-C2-C4-O5 32°; C2-C4-O5-C6 88°; C4-O5-C6-F7 -175°; C2-C4-C10-C11 110°,0.00
2,C1-C2-C4-O5 -29°; C2-C4-O5-C6 138°; C4-O5-C6-F7 176°; C2-C4-C10-C11 -113°,2.13
3,C1-C2-C4-O5 -25°; C2-C4-O5-C6 -83°; C4-O5-C6-F7 41°; C2-C4-C10-C11 -148°,4.61
4,C1-C2-C4-O5 -170°; C2-C4-O5-C6 -89°; C4-O5-C6-F7 44°; C2-C4-C10-C11 37°,5.17

**CC(=O)[C@H](c1ccccc1)C(C)(C)C**

conformer,shape,relative energy (kcal/mol)
1,C1-C2-C4-C5 -81°; C2-C4-C5-C6 132°; C2-C4-C11-C12 -170°,0.00
2,C1-C2-C4-C5 33°; C2-C4-C5-C6 -70°; C2-C4-C11-C12 -68°,3.71

**CC(=O)[C@H](c1ccccc1)c1ccc(C#N)cc1**

conformer,shape,relative energy (kcal/mol)
1,C1-C2-C4-C5 -80°; C2-C4-C5-C6 142°; C2-C4-C11-C12 66°,0.00
2,C1-C2-C4-C5 -141°; C2-C4-C5-C6 110°; C2-C4-C11-C12 -142°,0.67
3,C1-C2-C4-C5 53°; C2-C4-C5-C6 88°; C2-C4-C11-C12 -17°,0.93
4,C1-C2-C4-C5 -153°; C2-C4-C5-C6 -132°; C2-C4-C11-C12 -125°,1.06